## Reaction enthalpies from bond strengths, calculated (isolated molecules, 298.15 K, bond dissociation enthalpies in kJ/mol, ±2 kJ/mol)

Nc1ccc2cc(O)oc2c1 + BrBr -> NBr + Oc1cc2ccc(Br)cc2o1
Broken: N-C in Nc1ccc2cc(O)oc2c1 432, Br-Br in BrBr 192
Formed: N-Br in NBr 218, C-Br in Oc1cc2ccc(Br)cc2o1 344
ΔH = 624 - 562 = 62 kJ/mol